Reaction thermochemistry, calculated (isolated molecules, 298.15 K, machine-learned potential, ±0.4 kcal/mol)

reaction: type, ΔH (kcal/mol)
CCBr + O=CO = O=C(O)CBr + C: reverse of the exchange of groups with methane, -3.7
NCC(=O)O + Br = O=C(O)CBr + N: reverse of the exchange of bromine for amino, 0.3